Heats of reaction, calculated (isolated molecules, 298.15 K, ±0.04 eV)

reaction: type | ΔH (eV) | ΔG (eV)
- NC(=O)N1CCC(c2ccccc2)C1 + nitric acid, O[N+](=O)[O-] -> NC(=O)N1CCC(c2ccc([N+](=O)[O-])cc2)C1 + water, O: nitration of the aromatic ring with nitric acid | -1.331 | -1.268